Computed electron affinities of radicals (isolated molecules, 298.15 K, ±1.8 kJ/mol)

| radical | anion | electron affinity (kJ/mol) |
| --- | --- | --- |
| COCC=C(C)[O] | COCC=C(C)[O-] | 195 |